Relaxed molecules, calculated positions (Å). Atoms in the order of the SMILES, hydrogens last

## C[Si](C)(C)c1ccnc(-c2ccc(C#N)cc2)n1

Triple bond: C14#N15
Aromatic bonds: C5:C6, C5:N18, C6:C7, C7:N8, N8:C9, C9:N18, C10:C11, C10:C17, C11:C12, C12:C13, C13:C16, C16:C17

{"atoms": ["C", "Si", "C", "C", "C", "C", "C", "N", "C", "C", "C", "C", "C", "C", "N", "C", "C", "N", "H", "H", "H", "H", "H", "H", "H", "H", "H", "H", "H", "H", "H", "H", "H"],
 "positions": [[0.312, -4.396, 0.843], [0.891, -2.738, 0.212], [1.133, -2.762, -1.633], [2.447, -2.193, 1.079], [-0.441, -1.448, 0.59], [-1.623, -1.689, 1.287], [-2.484, -0.618, 1.485], [-2.216, 0.606, 1.037], [-1.061, 0.755, 0.374], [-0.747, 2.111, -0.136], [0.419, 2.332, -0.872], [0.717, 3.598, -1.351], [-0.155, 4.659, -1.093], [0.151, 5.971, -1.585], [0.399, 7.03, -1.982], [-1.323, 4.445, -0.358], [-1.616, 3.176, 0.115], [-0.169, -0.21, 0.134], [-0.616, -4.704, 0.36], [1.06, -5.163, 0.634], [0.147, -4.382, 1.921], [1.366, -1.759, -1.992], [1.952, -3.425, -1.914], [0.232, -3.101, -2.147], [3.281, -2.853, 0.838], [2.713, -1.181, 0.774], [2.317, -2.196, 2.162], [-1.867, -2.673, 1.662], [-3.418, -0.738, 2.018], [1.083, 1.503, -1.06], [1.618, 3.773, -1.92], [-1.99, 5.272, -0.164], [-2.515, 2.994, 0.683]]}

## COC(=O)C/N=C\F

Double bonds: C3=O4, N6=C7

{"atoms": ["C", "O", "C", "O", "C", "N", "C", "F", "H", "H", "H", "H", "H", "H"],
 "positions": [[-0.068, 2.335, 1.168], [0.701, 1.261, 0.61], [-0.024, 0.35, -0.053], [-1.213, 0.408, -0.203], [0.878, -0.76, -0.553], [0.202, -1.591, -1.527], [-0.621, -2.43, -1.112], [-0.892, -2.653, 0.188], [-0.572, 2.884, 0.378], [-0.808, 1.945, 1.862], [0.646, 2.966, 1.683], [1.755, -0.311, -1.012], [1.209, -1.321, 0.324], [-1.195, -3.082, -1.753]]}

## N[C@H](O)Cc1ccccc1

Aromatic bonds: C5:C6, C5:C10, C6:C7, C7:C8, C8:C9, C9:C10

{"atoms": ["N", "C", "O", "C", "C", "C", "C", "C", "C", "C", "H", "H", "H", "H", "H", "H", "H", "H", "H", "H", "H"],
 "positions": [[-1.415, 1.264, -1.691], [-0.017, 1.062, -1.968], [0.284, -0.187, -2.583], [0.813, 1.267, -0.698], [0.491, 0.256, 0.368], [-0.508, 0.506, 1.312], [-0.844, -0.45, 2.265], [-0.183, -1.674, 2.289], [0.82, -1.931, 1.36], [1.154, -0.972, 0.41], [-1.737, 0.612, -0.985], [-1.957, 1.099, -2.528], [0.286, 1.8, -2.708], [0.105, -0.879, -1.938], [0.622, 2.274, -0.328], [1.864, 1.195, -0.974], [-1.019, 1.46, 1.299], [-1.615, -0.238, 2.99], [-0.44, -2.416, 3.03], [1.347, -2.875, 1.379], [1.946, -1.17, -0.302]]}

## N#CC/C(=C\CCO)C1CC1

Double bond: C4=C5
Triple bond: N1#C2

{"atoms": ["N", "C", "C", "C", "C", "C", "C", "O", "C", "C", "C", "H", "H", "H", "H", "H", "H", "H", "H", "H", "H", "H", "H", "H"],
 "positions": [[2.871, 1.97, -0.249], [1.83, 1.638, -0.625], [0.511, 1.167, -1.058], [0.167, -0.133, -0.361], [-0.873, -0.259, 0.471], [-1.848, 0.806, 0.871], [-1.405, 1.544, 2.132], [-0.226, 2.3, 1.919], [1.083, -1.256, -0.691], [0.646, -2.686, -0.625], [0.851, -2.033, -1.966], [-0.209, 1.951, -0.84], [0.548, 1.011, -2.138], [-1.009, -1.228, 0.94], [-2.822, 0.35, 1.063], [-1.99, 1.541, 0.079], [-2.169, 2.262, 2.424], [-1.273, 0.838, 2.957], [0.523, 1.7, 1.873], [2.124, -1.065, -0.459], [-0.371, -2.895, -0.331], [1.372, -3.414, -0.3], [1.709, -2.32, -2.553], [-0.038, -1.79, -2.529]]}

## C=CCc1cc(CC)no1

Double bond: C1=C2
Aromatic bonds: C4:C5, C4:O10, C5:C6, C6:N9, N9:O10

{"atoms": ["C", "C", "C", "C", "C", "C", "C", "C", "N", "O", "H", "H", "H", "H", "H", "H", "H", "H", "H", "H", "H"],
 "positions": [[1.533, 2.603, -0.036], [1.547, 2.416, 1.281], [1.106, 1.163, 1.991], [0.659, 0.078, 1.08], [-0.557, -0.352, 0.665], [-0.261, -1.408, -0.243], [-1.207, -2.247, -1.035], [-2.005, -1.418, -2.039], [1.031, -1.587, -0.358], [1.623, -0.644, 0.484], [1.197, 1.833, -0.716], [1.868, 3.535, -0.465], [1.902, 3.209, 1.929], [0.29, 1.401, 2.673], [1.929, 0.79, 2.605], [-1.52, 0.025, 0.958], [-0.63, -3.016, -1.547], [-1.888, -2.753, -0.35], [-2.698, -2.048, -2.592], [-1.338, -0.933, -2.75], [-2.581, -0.643, -1.535]]}

## O=CCC(O)(O)Oc1ccccc1

Double bond: O1=C2
Aromatic bonds: C8:C9, C8:C13, C9:C10, C10:C11, C11:C12, C12:C13

{"atoms": ["O", "C", "C", "C", "O", "O", "O", "C", "C", "C", "C", "C", "C", "H", "H", "H", "H", "H", "H", "H", "H", "H", "H"],
 "positions": [[0.495, -2.991, -1.695], [0.56, -3.403, -0.56], [-0.144, -2.785, 0.616], [-0.598, -1.358, 0.374], [-1.367, -0.957, 1.447], [-1.372, -1.211, -0.765], [0.612, -0.615, 0.273], [0.463, 0.746, 0.089], [0.535, 1.274, -1.193], [0.44, 2.649, -1.372], [0.27, 3.489, -0.276], [0.205, 2.952, 1.004], [0.306, 1.576, 1.193], [1.142, -4.312, -0.34], [0.507, -2.817, 1.488], [-1.021, -3.398, 0.839], [-1.9, -0.214, 1.148], [-0.86, -1.596, -1.492], [0.674, 0.607, -2.031], [0.501, 3.065, -2.368], [0.197, 4.558, -0.419], [0.083, 3.6, 1.86], [0.274, 1.139, 2.18]]}